Computed electron affinities of radicals (gas phase, 298.15 K, ±0.6 kcal/mol)

radical	anion	electron affinity (kcal/mol)
O=C[CH]C(Cc1ccccc1)CC1CC1	O=C[CH-]C(Cc1ccccc1)CC1CC1	47.3
O=C[CH]C(CO)Cc1ccc(F)cc1	O=C[CH-]C(CO)Cc1ccc(F)cc1	51.9
O=C[CH]C(COC(F)(F)F)c1ccc(F)cc1	O=C[CH-]C(COC(F)(F)F)c1ccc(F)cc1	59.3